Calculated conformers (gas phase, atoms numbered as in the SMILES, hydrogens last, machine-learned potential, ±0.4 kJ/mol)

**CC(C)(C)[C@H]1COC(=O)[C@H]1c1ccccc1**

conformer: shape | relative energy (kJ/mol)
1: C1-C2-C5-C6 -60°; C8-C10-C11-C12 -138° | 0.00
2: C1-C2-C5-C6 -58°; C8-C10-C11-C12 -160° | 3.77

**CC(C)(C)[C@H]1COC(=O)[C@@H]1c1ccccc1**

1: C1-C2-C5-C6 168°; C8-C10-C11-C12 -59° | 0.00
2: C1-C2-C5-C6 64°; C8-C10-C11-C12 -20° | 1.79

**CC(C)[C@H]1C(=O)OC[C@H]1Br**

conformer: shape; relative energy (kJ/mol)
1: C1-C2-C4-C5 66°; 0.00
2: C1-C2-C4-C5 -53°; 5.01
3: C1-C2-C4-C5 -179°; 12.11
4: C1-C2-C4-C5 165°; 13.78

**CC(C)[C@H]1C(=O)OC[C@@H]1Br**

1: C1-C2-C4-C5 74°; 0.00
2: C1-C2-C4-C5 172°; 0.34
3: C1-C2-C4-C5 -163°; 4.23
4: C1-C2-C4-C5 69°; 5.42